## Geometry, calculated (gas phase, Å, at the energy minimum)

14
C4H6ClNO2
H -1.3064 -1.7149 -1.0246
Cl 0.8253 -2.2335 -0.2019
C -0.5139 -1.1134 -0.5966
O 0.1669 -0.2669 -2.7810
C 0.0127 -0.0997 -1.6092
C -0.9097 -0.2541 0.5841
H -0.4876 1.8947 0.7082
H 1.6836 -0.0132 1.0666
H 1.8051 1.6276 1.1104
C 0.0112 0.9618 0.4654
H -0.8064 -0.7517 1.5425
O 0.2805 1.0578 -0.9728
H -1.9446 0.0603 0.4534
N 1.1835 0.8452 1.2554

Structure: N[C@@H]1C[C@H](Cl)C(=O)O1